# Bond dissociation enthalpy by substituent (calculated, isolated molecules, 298.15 K, ±0.5 kcal/mol)

| substituent | molecule | product | bond dissociation enthalpy (kcal/mol) |
| --- | --- | --- | --- |
| hydroxy | CN(C)C(Br)CO | CN(C)[C](Br)CO + [H] | 97.1 |
| H | CC(Br)N(C)C | C[C](Br)N(C)C + [H] | 97.2 |
| tert-butyl | CN(C)C(Br)CC(C)(C)C | CN(C)[C](Br)CC(C)(C)C + [H] | 97.2 |
| ethyl | CCCC(Br)N(C)C | CCC[C](Br)N(C)C + [H] | 97.6 |
| allyl | C=CCCC(Br)N(C)C | C=CCC[C](Br)N(C)C + [H] | 98.0 |
| methoxymethyl | COCCC(Br)N(C)C | COCC[C](Br)N(C)C + [H] | 98.4 |

| substituent | molecule | product | bond dissociation enthalpy (kcal/mol) |
| --- | --- | --- | --- |
| H | CS(=O)c1ccccc1 | CS(=O)c1[c]cccc1 + [H] | 112.7 |
| carbamoyl | CS(=O)c1cccc(C(N)=O)c1 | CS(=O)c1[c]ccc(C(N)=O)c1 + [H] | 113.0 |
| ethyl | CCc1cccc(S(C)=O)c1 | CCc1cc[c]c(S(C)=O)c1 + [H] | 113.0 |
| vinyl | C=Cc1cccc(S(C)=O)c1 | C=Cc1cc[c]c(S(C)=O)c1 + [H] | 113.1 |
| carboxy | CS(=O)c1cccc(C(=O)O)c1 | CS(=O)c1[c]ccc(C(=O)O)c1 + [H] | 113.3 |
| acetamido | CC(=O)Nc1cccc(S(C)=O)c1 | CC(=O)Nc1cc[c]c(S(C)=O)c1 + [H] | 113.5 |

| substituent | molecule | product | bond dissociation enthalpy (kcal/mol) |
| --- | --- | --- | --- |
| H | COC(=O)OCBr | COC(=O)O[CH]Br + [H] | 100.0 |
| 2-furyl | O=C(OCBr)OCc1ccco1 | O=C(O[CH]Br)OCc1ccco1 + [H] | 100.1 |
| phenoxy | O=C(OCBr)OCOc1ccccc1 | O=C(O[CH]Br)OCOc1ccccc1 + [H] | 100.2 |
| acetyl | CC(=O)COC(=O)OCBr | CC(=O)COC(=O)O[CH]Br + [H] | 100.3 |
| trifluoromethyl | O=C(OCBr)OCC(F)(F)F | O=C(O[CH]Br)OCC(F)(F)F + [H] | 100.5 |
| cyano | N#CCOC(=O)OCBr | N#CCOC(=O)O[CH]Br + [H] | 100.5 |
| methylthio | CSCOC(=O)OCBr | CSCOC(=O)O[CH]Br + [H] | 100.6 |